Conformers of N#CCC(=O)/C=C\CF (calculated, gas phase, atoms numbered as in the SMILES, hydrogens last, ±0.1 kcal/mol)

conformer	shape	ΔE (kcal/mol)
1	C2-C3-C4-O5 -144°; C3-C4-C6-C7 179°; C6-C7-C8-F9 179°	0.00
2	C2-C3-C4-O5 0°; C3-C4-C6-C7 -179°; C6-C7-C8-F9 179°	0.80
3	C2-C3-C4-O5 -165°; C3-C4-C6-C7 50°; C6-C7-C8-F9 14°	2.92